# Calculated bond dissociation enthalpies (gas phase, 298.15 K, machine-learned potential, ±2 kJ/mol)

## CS(=O)CN

bond	radicals formed	bond dissociation enthalpy (kJ/mol)
N-H	CS(=O)C[NH] + hydrogen atom ([H])	421
C-H	[CH2]S(=O)CN + hydrogen atom ([H])	419
C-H	CS(=O)[CH]N + hydrogen atom ([H])	379
C-N	[CH2]S(C)=O + amino radical ([NH2])	366
C-S	methyl radical ([CH3]) + NC[S]=O	230
C-S	C[S]=O + [CH2]N	204

## CC(C)c1cccc(C(=O)NCS)c1

bond	radicals formed	bond dissociation enthalpy (kJ/mol)
C-H	CC(C)c1c[c]cc(C(=O)NCS)c1 + hydrogen atom ([H])	472
C-H	CC(C)c1[c]ccc(C(=O)NCS)c1 + hydrogen atom ([H])	470
C-H	CC(C)c1cc[c]c(C(=O)NCS)c1 + hydrogen atom ([H])	466
C-H	CC(C)c1[c]c(C(=O)NCS)ccc1 + hydrogen atom ([H])	462
N-H	CC(C)c1cccc(C(=O)[N]CS)c1 + hydrogen atom ([H])	444
C-C	CC(C)c1c[c]ccc1 + O=[C]NCS	430
C-H	[CH2]C(C)c1cccc(C(=O)NCS)c1 + hydrogen atom ([H])	425
C-C	isopropyl radical (C[CH]C) + O=C(NCS)c1c[c]ccc1	424
C-N	CC(C)c1cccc([C]=O)c1 + [NH]CS	403
C-H	CC(C)c1cccc(C(=O)N[CH]S)c1 + hydrogen atom ([H])	384
C-N	CC(C)c1cccc(C([NH])=O)c1 + [CH2]S	373
S-H	CC(C)c1cccc(C(=O)NC[S])c1 + hydrogen atom ([H])	371
C-H	C[C](C)c1cccc(C(=O)NCS)c1 + hydrogen atom ([H])	364
C-C	methyl radical ([CH3]) + C[CH]c1cccc(C(=O)NCS)c1	321
C-S	[CH2]NC(=O)c1cccc(C(C)C)c1 + sulfanyl radical ([SH])	288